# Calculated electron affinities of radicals (gas phase, 298.15 K, machine-learned potential, ±2 kJ/mol)

| radical | anion | electron affinity (kJ/mol) |
| --- | --- | --- |
| CSC=CCO[O] | CSC=CCO[O-] | 143 |
| C=CN1CCO[C](C(=O)OC)C1 | C=CN1CCO[C-](C(=O)OC)C1 | 145 |
| COC(=O)[CH]N(C)C(=O)CC(=O)OC | COC(=O)[CH-]N(C)C(=O)CC(=O)OC | 207 |
| C=CCC([O])OC | C=CCC([O-])OC | 242 |
| CC(=O)[CH]N(C)C(=O)CC#N | CC(=O)[CH-]N(C)C(=O)CC#N | 249 |
| COC(=O)[CH]C(=O)N(C)CC(=O)OC | COC(=O)[CH-]C(=O)N(C)CC(=O)OC | 256 |
| [CH2]C(=O)CN(C)C(=O)CC#N | [CH2-]C(=O)CN(C)C(=O)CC#N | 266 |
| CC(=O)CN(C)C(=O)[CH]C#N | CC(=O)CN(C)C(=O)[CH-]C#N | 276 |